## Computed tautomers (isolated molecules, 298.15 K, machine-learned potential, ±0.5 kcal/mol)

tautomer A	tautomer B	ΔH (A to B) (kcal/mol)	ΔG (A to B) (kcal/mol)	B at equilibrium (%)
CC(C)(C)COC(=O)CC(C)(C)C	CC(C)(C)C=C(O)OCC(C)(C)C	28.1	27.9	<1
CC(C)(C)COC(=O)CC(F)F	CC(C)(C)COC(O)=CC(F)F	23.2	23.1	<1
CC(C)(C)COC(=O)CC=O	CC(C)(C)COC(=O)C=CO	-3.6	-2.1	97
CC(C)(C)COC(=O)CCN	CC(C)(C)COC(O)=CCN	23.6	24.0	<1
CC(C)(C)COC(=O)CCO	CC(C)(C)COC(O)=CCO	25.0	25.4	<1
CC(C)(C)COC(=O)CCl	CC(C)(C)COC(O)=CCl	23.6	23.6	<1
CC(C)(C)COC(=O)CF	CC(C)(C)COC(O)=CF	26.3	26.8	<1
CC(C)(C)COC(=O)CS	CC(C)(C)COC(O)=CS	19.8	20.1	<1
CC(C)(C)COC(=O)CS	CC(C)(C)COC(O)C=S	27.7	27.8	<1